Reaction thermochemistry (computed, gas phase, 298.15 K, ±0.8 kcal/mol)

reaction: reaction enthalpy (kcal/mol); Gibbs energy of reaction (kcal/mol)
NC(=O)c1ccc2nc[nH]c2c1 + nitric acid, O[N+](=O)[O-] = NC(=O)c1ccc2nc[nH]c2c1[N+](=O)[O-] + water, O: -26.2; -24.5
NC(=O)c1ccc2nc[nH]c2c1 + chlorine, ClCl = NC(=O)c1cc(Cl)c2nc[nH]c2c1 + hydrogen chloride, Cl: -27.9; -27.4